**Calculated conformers (gas phase, atoms numbered as in the SMILES, hydrogens last, from a machine-learned potential, ±0.4 kJ/mol)**

**Cc1cccc(N(C)CS(=O)(=O)c2cccc3nscc23)c1**

conformer: shape | energy above the lowest (kJ/mol)
1: C5-C6-N7-C8 2°; C6-N7-C9-S10 82°; N7-C9-S10-O11 -180°; C9-S10-C13-C14 96° | 0.0
2: C5-C6-N7-C8 -166°; C6-N7-C9-S10 86°; N7-C9-S10-O11 -164°; C9-S10-C13-C14 104° | 4.4
3: C5-C6-N7-C8 13°; C6-N7-C9-S10 88°; N7-C9-S10-O11 64°; C9-S10-C13-C14 104° | 5.1
4: C5-C6-N7-C8 -1°; C6-N7-C9-S10 94°; N7-C9-S10-O11 163°; C9-S10-C13-C14 97° | 8.7
5: C5-C6-N7-C8 177°; C6-N7-C9-S10 92°; N7-C9-S10-O11 160°; C9-S10-C13-C14 98° | 9.0

**C=CCC(=O)CO**

1: C1-C2-C3-C4 120°; C2-C3-C4-O5 68°; C3-C4-C6-O7 177°; C4-C6-O7-H15 0°; hydrogen bond O7-H···O5 2.04 Å | 0.0
2: C1-C2-C3-C4 -128°; C2-C3-C4-O5 -23°; C3-C4-C6-O7 176°; C4-C6-O7-H15 3°; hydrogen bond O7-H···O5 2.03 Å | 0.4
3: C1-C2-C3-C4 -127°; C2-C3-C4-O5 -15°; C3-C4-C6-O7 175°; C4-C6-O7-H15 4°; hydrogen bond O7-H···O5 2.02 Å | 0.6
4: C1-C2-C3-C4 110°; C2-C3-C4-O5 -103°; C3-C4-C6-O7 -176°; C4-C6-O7-H15 -3°; hydrogen bond O7-H···O5 2.03 Å | 3.2
5: C1-C2-C3-C4 -14°; C2-C3-C4-O5 94°; C3-C4-C6-O7 174°; C4-C6-O7-H15 7°; hydrogen bond O7-H···O5 2.04 Å | 3.4

**C=C(C)[C@@H](CCO)N=O**

1: C1-C2-C4-C5 122°; C2-C4-C5-C6 -65°; C4-C5-C6-O7 73°; C5-C6-O7-H20 -69°; C2-C4-N8-O9 132° | 0.0
2: C1-C2-C4-C5 125°; C2-C4-C5-C6 -60°; C4-C5-C6-O7 -62°; C5-C6-O7-H20 174°; C2-C4-N8-O9 133° | 1.3
3: C1-C2-C4-C5 128°; C2-C4-C5-C6 -170°; C4-C5-C6-O7 65°; C5-C6-O7-H20 -169°; C2-C4-N8-O9 127° | 2.1
4: C1-C2-C4-C5 127°; C2-C4-C5-C6 -60°; C4-C5-C6-O7 178°; C5-C6-O7-H20 64°; C2-C4-N8-O9 132° | 4.0
5: C1-C2-C4-C5 131°; C2-C4-C5-C6 -172°; C4-C5-C6-O7 178°; C5-C6-O7-H20 176°; C2-C4-N8-O9 123° | 4.4

**CS(=O)(=O)/C=C/C=C/c1ccc(N)cc1**

1: C1-S2-C5-C6 -111°; C5-C6-C7-C8 180°; C7-C8-C9-C10 -1°; C11-C12-N13-H25 26° | 0.0
2: C1-S2-C5-C6 -112°; C5-C6-C7-C8 -180°; C7-C8-C9-C10 1°; C11-C12-N13-H25 -158° | 0.2
3: C1-S2-C5-C6 113°; C5-C6-C7-C8 -24°; C7-C8-C9-C10 172°; C11-C12-N13-H25 -26° | 13.1
4: C1-S2-C5-C6 110°; C5-C6-C7-C8 25°; C7-C8-C9-C10 7°; C11-C12-N13-H25 -157° | 14.2

**CS(=O)(=O)/C=C\C=C/c1ccc(N)cc1**

1: C1-S2-C5-C6 72°; C5-C6-C7-C8 -167°; C7-C8-C9-C10 36°; C11-C12-N13-H25 157° | 0.0
2: C1-S2-C5-C6 -75°; C5-C6-C7-C8 169°; C7-C8-C9-C10 -37°; C11-C12-N13-H25 158° | 0.1
3: C1-S2-C5-C6 88°; C5-C6-C7-C8 174°; C7-C8-C9-C10 -38°; C11-C12-N13-H25 -25° | 1.3
4: C1-S2-C5-C6 86°; C5-C6-C7-C8 177°; C7-C8-C9-C10 142°; C11-C12-N13-H25 -158° | 1.7

**CS(=O)(=O)/C=C\C=C\c1ccc(N)cc1**

1: C1-S2-C5-C6 -82°; C5-C6-C7-C8 176°; C7-C8-C9-C10 -5°; C11-C12-N13-H25 -25° | 0.0
2: C1-S2-C5-C6 81°; C5-C6-C7-C8 -175°; C7-C8-C9-C10 3°; C11-C12-N13-H25 -159° | 0.3
3: C1-S2-C5-C6 100°; C5-C6-C7-C8 -179°; C7-C8-C9-C10 -178°; C11-C12-N13-H25 158° | 0.4
4: C1-S2-C5-C6 54°; C5-C6-C7-C8 31°; C7-C8-C9-C10 -180°; C11-C12-N13-H25 157° | 19.1